# Proton affinities (computed, isolated molecules, 298.15 K, ±0.5 kcal/mol)

## Clc1ccncn1

ion formed: atom; proton affinity (kcal/mol)
- Clc1cc[nH+]cn1: N; 209.1
- Clc1ccnc[nH+]1: N; 206.0

## C=Cc1cccc(OCC(=O)O)c1

- C=Cc1cccc(OCC(O)=[OH+])c1: O; 195.5
- C=Cc1cccc([OH+]CC(=O)O)c1: O; 193.7
- C=Cc1cccc(OCC(=O)[OH2+])c1: O; 177.0